## Tautomeric equilibria (calculated, isolated molecules, 298.15 K, ±2 kJ/mol)

tautomer A,tautomer B,ΔH (A to B) (kJ/mol),ΔG (A to B) (kJ/mol)
COC(=O)CC(O)=NCC(C)C,COC(=O)CC(=O)NCC(C)C,-61.0,-62.5
COC(O)=CC(O)=NCC(C)C,COC(=O)CC(=O)NCC(C)C,-111.3,-116.0
COC(=O)C=C(O)NCC(C)C,COC(=O)CC(=O)NCC(C)C,-35.9,-39.1
COC(O)=CC(=O)NCC(C)C,COC(=O)CC(=O)NCC(C)C,-44.7,-47.4
COC(O)=CC(O)=NCC(N)=O,COC(=O)CC(=O)NCC(N)=O,-98.7,-102.4
COC(O)=CC(O)=NC=C(N)O,COC(=O)CC(=O)NCC(N)=O,-191.2,-192.8
COC(=O)CC(=O)NC=C(N)O,COC(=O)CC(=O)NCC(N)=O,-82.6,-84.6
COC(=O)C=C(O)NC=C(N)O,COC(=O)CC(=O)NCC(N)=O,-127.6,-128.5
COC(=O)CC(O)=NCC1CC1,COC(=O)CC(=O)NCC1CC1,-58.1,-59.9
COC(=O)C=C(O)NCC1CC1,COC(=O)CC(=O)NCC1CC1,-31.4,-33.6
COC(O)=CC(O)=NCC1CC1,COC(=O)CC(=O)NCC1CC1,-110.8,-114.1
COC(O)=CC(=O)NCC1CC1,COC(=O)CC(=O)NCC1CC1,-44.7,-47.3
COC(O)=CC(O)=NCCN,COC(=O)CC(=O)NCCN,-91.5,-98.9
COC(O)=CC(=O)NCCN,COC(=O)CC(=O)NCCN,-38.7,-41.2
COC(=O)CC(O)=NCCN,COC(=O)CC(=O)NCCN,-54.0,-54.9
COC(=O)C=C(O)NCCN,COC(=O)CC(=O)NCCN,-26.8,-30.1
COC(O)=CC(O)=NCCc1ccccc1,COC(=O)CC(=O)NCCc1ccccc1,-114.0,-114.9
COC(=O)CC(O)=NCCc1ccccc1,COC(=O)CC(=O)NCCc1ccccc1,-55.1,-57.4
COC(=O)C=C(O)NCCc1ccccc1,COC(=O)CC(=O)NCCc1ccccc1,-34.6,-36.7
COC(O)=CC(=O)NCCc1ccccc1,COC(=O)CC(=O)NCCc1ccccc1,-47.1,-50.4
COC(=O)CC(O)=NCF,COC(=O)CC(=O)NCF,-56.8,-58.0
COC(=O)C=C(O)NCF,COC(=O)CC(=O)NCF,-30.9,-33.9
COC(O)=CC(O)=NCF,COC(=O)CC(=O)NCF,-110.0,-111.8
COC(O)=CC(=O)NCF,COC(=O)CC(=O)NCF,-45.4,-48.3
C=C(O)NCNC(O)=CC(=O)OC,COC(=O)CC(=O)NCNC(C)=O,-139.3,-142.9
COC(=O)CC(O)=NCNC(C)=O,COC(=O)CC(=O)NCNC(C)=O,-50.5,-51.4
C=C(O)NCN=C(O)C=C(O)OC,COC(=O)CC(=O)NCNC(C)=O,-241.5,-244.3
COC(=O)C=C(O)NCN=C(C)O,COC(=O)CC(=O)NCNC(C)=O,-98.1,-102.1
COC(O)=CC(O)=NCS,COC(=O)CC(=O)NCS,-103.2,-107.2
COC(O)=CC(=O)NCS,COC(=O)CC(=O)NCS,-44.0,-46.6
COC(=O)CC(O)=NCS,COC(=O)CC(=O)NCS,-68.0,-67.4
COC(=O)C=C(O)NCS,COC(=O)CC(=O)NCS,-35.8,-38.7